# Geometry and vibrations, calculated (gas phase, Å, at the energy minimum)

## CC/C=C\[C@@H](C=O)Oc1ccccc1, C12H14O2

Frequencies (harmonic, cm-1): 27, 51, 64, 67, 84, 104, 177, 191, 227, 257, 296, 319, 357, 384, 420, 515, 528, 564, 597, 615, 636, 704, 740, 766, 803, 836, 839, 888, 904, 960, 981, 997, 999, 1014, 1038, 1044, 1057, 1090, 1098, 1103, 1112, 1170, 1174, 1200, 1260, 1270, 1282, 1302, 1325, 1332, 1355, 1365, 1393, 1412, 1433, 1492, 1493, 1507, 1514, 1533, 1638, 1652, 1706, 1780, 2942, 3039, 3041, 3062, 3098, 3120, 3129, 3147, 3185, 3186, 3193, 3206, 3213, 3220
Zero-point energy: 6.312 eV
Entropy at 298.15 K (vibrations below 60 cm^-1 counted as 60): 494.8 J/(mol K)
Rotational constants (GHz): 1.777, 0.326, 0.298

28
CC/C=C\[C@@H](C=O)Oc1ccccc1 C12H14O2
C 0.77 -4.22 -0.73
C -0.34 -3.36 -0.13
C -1.04 -2.56 -1.19
C -1.01 -1.23 -1.33
C -0.27 -0.28 -0.43
C 1.20 -0.26 -0.86
O 2.04 -0.95 -0.35
O -0.85 0.99 -0.62
C -0.45 2.00 0.21
C 0.49 1.85 1.24
C 0.81 2.95 2.03
C 0.22 4.19 1.80
C -0.71 4.33 0.77
C -1.04 3.24 -0.02
H 0.37 -4.88 -1.51
H 1.23 -4.84 0.03
H 1.54 -3.59 -1.17
H 0.08 -2.71 0.63
H -1.08 -4.00 0.36
H -1.60 -3.12 -1.92
H -1.52 -0.75 -2.16
H -0.33 -0.59 0.61
H 1.42 0.41 -1.70
H 0.96 0.90 1.43
H 1.54 2.83 2.82
H 0.49 5.04 2.42
H -1.18 5.28 0.59
H -1.77 3.33 -0.82

## C=CC[C@@](N)(O)OC(C)=O, C6H11NO3

Frequencies (harmonic, cm-1): 45, 72, 76, 97, 126, 198, 228, 283, 323, 342, 380, 420, 458, 533, 552, 604, 618, 655, 725, 777, 839, 864, 928, 937, 956, 972, 1022, 1034, 1074, 1083, 1125, 1212, 1266, 1306, 1317, 1343, 1403, 1413, 1462, 1474, 1480, 1487, 1490, 1657, 1697, 1756, 3051, 3067, 3102, 3143, 3143, 3175, 3181, 3237, 3540, 3640, 3689
Zero-point energy: 4.716 eV
Entropy at 298.15 K (vibrations below 60 cm^-1 counted as 60): 438.3 J/(mol K)
Rotational constants (GHz): 2.483, 0.776, 0.736

21
C=CC[C@@](N)(O)OC(C)=O C6H11NO3
C 2.76 2.17 0.08
C 2.19 1.02 -0.28
C 0.91 0.51 0.30
C -0.05 0.02 -0.77
N -0.37 1.03 -1.69
O 0.41 -1.06 -1.49
O -1.32 -0.37 -0.06
C -1.34 -1.50 0.65
C -2.67 -1.70 1.31
O -0.41 -2.27 0.74
H 2.31 2.81 0.83
H 3.69 2.49 -0.35
H 2.65 0.40 -1.03
H 0.42 1.29 0.89
H 1.11 -0.33 0.97
H -0.74 1.85 -1.24
H -1.03 0.69 -2.38
H 0.49 -1.79 -0.86
H -2.91 -0.85 1.94
H -2.64 -2.61 1.90
H -3.45 -1.77 0.55